**Conformers of C[Si](C)(CS)[C@@H]1CCOC[C@@H]1/C=N\O (computed, gas phase, atoms numbered as in the SMILES, hydrogens last, ±0.4 kJ/mol)**

conformer,shape,energy above the lowest (kJ/mol)
1,C1-Si2-C4-S5 64°; Si2-C4-S5-H23 -49°; C1-Si2-C6-C7 -173°; C10-C11-C12-N13 133°; C12-N13-O14-H33 -177°; Si2 on C6 equatorial; C12 on C11 axial,0.00
2,C1-Si2-C4-S5 50°; Si2-C4-S5-H23 178°; C1-Si2-C6-C7 65°; C10-C11-C12-N13 80°; C12-N13-O14-H33 177°; Si2 on C6 equatorial; C12 on C11 axial,9.06
3,C1-Si2-C4-S5 53°; Si2-C4-S5-H23 169°; C1-Si2-C6-C7 -34°; C10-C11-C12-N13 160°; C12-N13-O14-H33 -177°; Si2 on C6 axial; C12 on C11 equatorial,12.98
4,C1-Si2-C4-S5 173°; Si2-C4-S5-H23 40°; C1-Si2-C6-C7 85°; C10-C11-C12-N13 161°; C12-N13-O14-H33 -178°; Si2 on C6 axial; C12 on C11 equatorial,13.39
5,C1-Si2-C4-S5 -42°; Si2-C4-S5-H23 -177°; C1-Si2-C6-C7 -157°; C10-C11-C12-N13 159°; C12-N13-O14-H33 -178°; Si2 on C6 axial; C12 on C11 equatorial,14.46